## Geometry and vibrations, calculated (gas phase, Å, at the energy minimum)

### CC(=O)O[C@@H]1C(=O)NC(=O)[C@H]1C(=O)O, C7H7NO6

21
C7H7NO6
C -1.31 -1.91 2.48
C -0.86 -1.33 1.17
O -0.55 -1.94 0.18
O -0.84 0.02 1.22
C -0.52 0.67 0.00
C -1.40 0.21 -1.16
O -2.58 -0.00 -1.13
N -0.59 0.15 -2.27
C 0.76 0.30 -2.01
O 1.64 0.29 -2.83
C 0.91 0.49 -0.50
C 1.80 1.68 -0.21
O 1.40 2.81 -0.10
O 3.08 1.32 -0.11
H -0.64 -1.57 3.27
H -1.30 -2.99 2.41
H -2.31 -1.55 2.70
H -0.72 1.72 0.17
H -0.93 -0.07 -3.19
H 1.37 -0.42 -0.11
H 3.59 2.13 0.01

Harmonic vibrations (cm^-1): 36, 47, 52, 83, 113, 135, 142, 155, 225, 291, 302, 366, 421, 468, 526, 564, 603, 618, 625, 649, 651, 661, 699, 742, 787, 860, 928, 954, 995, 1028, 1075, 1096, 1138, 1173, 1201, 1244, 1258, 1276, 1324, 1358, 1379, 1396, 1414, 1431, 1479, 1486, 1804, 1812, 1822, 1862, 3069, 3105, 3126, 3145, 3186, 3623, 3764
Zero-point energy: 393 kJ/mol
Entropy at 298.15 K (vibrations below 60 cm^-1 counted as 60): 480.4 J/(mol K)
Rotational constants (GHz): 1.011, 0.569, 0.465

### CC(=O)O[C@@H]1C(=O)NC(=O)[C@@H]1C(C)=O, C8H9NO5

23
C8H9NO5
C -0.81 2.94 0.83
C -0.13 1.65 0.55
O 0.48 1.36 -0.46
O -0.29 0.78 1.56
C 0.33 -0.48 1.37
C 1.83 -0.35 1.08
O 2.60 0.38 1.64
N 2.13 -1.27 0.10
C 1.04 -1.89 -0.47
O 1.09 -2.70 -1.36
C -0.21 -1.39 0.24
C -1.28 -0.76 -0.67
C -1.08 -0.76 -2.16
O -2.27 -0.32 -0.14
H -0.49 3.33 1.79
H -1.89 2.76 0.87
H -0.59 3.65 0.04
H 0.22 -0.98 2.33
H 3.07 -1.40 -0.25
H -0.70 -2.26 0.67
H -1.94 -0.30 -2.63
H -0.94 -1.78 -2.51
H -0.17 -0.21 -2.40

Harmonic vibrations (cm^-1): 34, 56, 94, 95, 137, 144, 161, 174, 194, 238, 296, 335, 347, 410, 452, 484, 542, 566, 605, 618, 630, 671, 701, 718, 775, 805, 858, 937, 957, 994, 1018, 1050, 1068, 1075, 1161, 1212, 1226, 1239, 1274, 1291, 1318, 1366, 1378, 1396, 1400, 1418, 1467, 1479, 1484, 1486, 1766, 1792, 1807, 1855, 3055, 3068, 3075, 3116, 3132, 3146, 3170, 3187, 3623
Zero-point energy: 452 kJ/mol
Entropy at 298.15 K (vibrations below 60 cm^-1 counted as 60): 479.7 J/(mol K)
Rotational constants (GHz): 0.939, 0.780, 0.523

### CC(=O)O[C@@H]1C(=O)NC(=O)[C@H]1C(C)=O, C8H9NO5

23
C8H9NO5
C 1.63 -1.71 -2.76
C 0.64 -1.21 -1.76
O -0.49 -0.86 -1.99
O 1.16 -1.20 -0.51
C 0.25 -0.84 0.52
C -1.02 -1.69 0.50
O -1.10 -2.87 0.33
N -2.07 -0.83 0.77
C -1.74 0.51 0.75
O -2.51 1.42 0.88
C -0.23 0.61 0.52
C 0.41 1.47 1.61
C 0.22 2.95 1.47
O 1.02 0.96 2.52
H 2.58 -1.19 -2.64
H 1.81 -2.77 -2.57
H 1.24 -1.56 -3.76
H 0.79 -1.04 1.45
H -3.02 -1.14 0.84
H -0.09 1.08 -0.45
H 0.60 3.46 2.35
H -0.84 3.16 1.33
H 0.74 3.29 0.58

Harmonic vibrations (cm^-1): 35, 59, 62, 84, 110, 132, 151, 159, 165, 229, 286, 303, 346, 405, 474, 514, 543, 576, 608, 621, 644, 651, 663, 707, 767, 857, 886, 912, 965, 986, 1029, 1058, 1074, 1105, 1138, 1183, 1203, 1235, 1265, 1283, 1338, 1361, 1379, 1399, 1408, 1420, 1475, 1480, 1485, 1486, 1781, 1799, 1806, 1856, 3043, 3069, 3100, 3108, 3118, 3145, 3170, 3186, 3622
Zero-point energy: 452 kJ/mol
Entropy at 298.15 K (vibrations below 60 cm^-1 counted as 60): 491.2 J/(mol K)
Rotational constants (GHz): 1.019, 0.556, 0.472

### CC(=O)O[C@@H]1C(=O)NC(=O)[C@H]1[C@@H]1CO1, C8H9NO5

23
C8H9NO5
C -2.16 -0.13 2.68
C -1.65 0.06 1.29
O -2.27 -0.08 0.28
O -0.34 0.41 1.30
C 0.23 0.69 0.03
C -0.58 1.72 -0.76
O -1.09 2.72 -0.34
N -0.53 1.32 -2.08
C 0.01 0.06 -2.28
O 0.14 -0.49 -3.34
C 0.39 -0.50 -0.91
C 1.77 -1.11 -0.94
C 2.61 -1.16 0.25
O 2.86 -0.20 -0.78
H -2.07 0.80 3.23
H -1.56 -0.88 3.20
H -3.20 -0.45 2.64
H 1.20 1.14 0.24
H -0.94 1.85 -2.83
H -0.34 -1.27 -0.68
H 1.92 -1.84 -1.72
H 2.23 -0.74 1.18
H 3.36 -1.93 0.34

Harmonic vibrations (cm^-1): 40, 44, 81, 92, 118, 134, 154, 161, 212, 295, 316, 352, 426, 449, 522, 551, 605, 620, 629, 651, 658, 716, 766, 814, 859, 903, 911, 953, 1000, 1026, 1038, 1074, 1105, 1128, 1149, 1170, 1180, 1206, 1250, 1265, 1273, 1296, 1349, 1370, 1380, 1405, 1416, 1440, 1479, 1487, 1540, 1804, 1814, 1858, 3069, 3086, 3100, 3113, 3144, 3160, 3187, 3211, 3624
Zero-point energy: 456 kJ/mol
Entropy at 298.15 K (vibrations below 60 cm^-1 counted as 60): 475.9 J/(mol K)
Rotational constants (GHz): 0.954, 0.613, 0.476

### CC(=O)O[C@@H]1C(=O)NC(=O)[C@H]1C=O, C7H7NO5

20
C7H7NO5
C -1.49 -2.43 -1.58
C -1.07 -1.20 -0.85
O -1.68 -0.16 -0.78
O 0.12 -1.38 -0.24
C 0.54 -0.30 0.58
C -0.51 0.10 1.61
O -1.19 -0.63 2.28
N -0.50 1.49 1.67
C 0.24 2.10 0.68
O 0.35 3.28 0.51
C 0.91 0.99 -0.13
C 2.39 1.26 -0.25
O 3.23 0.47 0.11
H -0.64 -2.90 -2.07
H -2.27 -2.18 -2.30
H -1.89 -3.14 -0.85
H 1.42 -0.68 1.11
H -1.09 2.01 2.30
H 0.47 1.05 -1.13
H 2.66 2.24 -0.67

Harmonic vibrations (cm^-1): 38, 70, 78, 96, 120, 142, 158, 190, 256, 300, 318, 404, 476, 525, 575, 614, 626, 637, 655, 668, 717, 761, 836, 886, 942, 983, 1028, 1047, 1073, 1120, 1137, 1196, 1213, 1261, 1280, 1330, 1360, 1377, 1402, 1413, 1424, 1481, 1488, 1779, 1799, 1812, 1858, 2994, 3068, 3087, 3106, 3147, 3185, 3621
Zero-point energy: 378 kJ/mol
Entropy at 298.15 K (vibrations below 60 cm^-1 counted as 60): 460.9 J/(mol K)
Rotational constants (GHz): 1.142, 0.676, 0.560

### CC(=O)O[C@@H]1C(=O)NC(=O)[C@H]1CF, C7H8FNO4

21
C7H8FNO4
C 0.86 -0.06 3.30
C 0.85 -0.39 1.84
O 1.19 -1.44 1.34
O 0.40 0.65 1.11
C 0.42 0.44 -0.30
C 0.17 1.81 -0.93
O 0.81 2.81 -0.76
N -0.95 1.69 -1.73
C -1.53 0.43 -1.73
O -2.51 0.12 -2.36
C -0.71 -0.46 -0.81
C -0.23 -1.68 -1.56
F 0.61 -1.25 -2.59
H 1.49 0.81 3.47
H -0.14 0.19 3.62
H 1.23 -0.91 3.86
H 1.40 0.08 -0.60
H -1.31 2.45 -2.28
H -1.35 -0.78 0.01
H 0.35 -2.33 -0.90
H -1.07 -2.21 -2.01

Harmonic vibrations (cm^-1): 30, 49, 75, 93, 96, 133, 138, 189, 254, 270, 318, 401, 426, 555, 568, 597, 617, 631, 660, 673, 718, 768, 864, 907, 941, 983, 1020, 1039, 1075, 1094, 1112, 1140, 1206, 1237, 1261, 1280, 1312, 1346, 1358, 1381, 1395, 1417, 1424, 1480, 1487, 1514, 1803, 1814, 1859, 3069, 3084, 3091, 3103, 3144, 3157, 3186, 3621
Zero-point energy: 409 kJ/mol
Entropy at 298.15 K (vibrations below 60 cm^-1 counted as 60): 469.0 J/(mol K)
Rotational constants (GHz): 1.124, 0.622, 0.496